## Heats of reaction, computed (gas phase, 298.15 K, ±2 to 5 kJ/mol)

reaction                                                                                                                                 type                                                                ΔH (kJ/mol)
C#CC1NCC(C(Oc2c(F)cc(N)cc2[N+](=O)[O-])[Si](C)(C)C)O1 + water, O = C#CC1NCC(C(Oc2ccc(N)cc2F)[Si](C)(C)C)O1 + nitric acid, O[N+](=O)[O-]  reverse of the nitration of the aromatic ring with nitric acid      94.0
acetylene, C#C + CC1NCC(C(Oc2ccc(N)cc2F)[Si](C)(C)C)O1 = C#CC1NCC(C(Oc2ccc(N)cc2F)[Si](C)(C)C)O1 + methane, C                            reverse of the exchange of groups with methane                      -4.8
C#CC1NCC(C(Oc2cc(Cl)c(N)cc2F)[Si](C)(C)C)O1 + hydrogen chloride, Cl = C#CC1NCC(C(Oc2ccc(N)cc2F)[Si](C)(C)C)O1 + chlorine, ClCl           reverse of the chlorination of the aromatic ring                    119.4
C=CC1NCC(C(Oc2ccc(N)cc2F)[Si](C)(C)C)O1 = C#CC1NCC(C(Oc2ccc(N)cc2F)[Si](C)(C)C)O1 + hydrogen, [H][H]                                     reverse of the hydrogenation of the C#C bond to C=C                 182.2
C#CC1NC(Cl)C(C(Oc2ccc(N)cc2F)[Si](C)(C)C)O1 + hydrogen chloride, Cl = C#CC1NCC(C(Oc2ccc(N)cc2F)[Si](C)(C)C)O1 + chlorine, ClCl           reverse of the chlorination of a saturated carbon                   133.2
C#CC1NCC(C(Oc2cc([N+](=O)[O-])c(N)cc2F)[Si](C)(C)C)O1 + water, O = C#CC1NCC(C(Oc2ccc(N)cc2F)[Si](C)(C)C)O1 + nitric acid, O[N+](=O)[O-]  reverse of the nitration of the aromatic ring with nitric acid      134.6
C#CC1(Cl)NCC(C(Oc2ccc(N)cc2F)[Si](C)(C)C)O1 + hydrogen chloride, Cl = C#CC1NCC(C(Oc2ccc(N)cc2F)[Si](C)(C)C)O1 + chlorine, ClCl           reverse of the chlorination of a saturated carbon                   122.8
C#CC1NCC(C(Oc2ccc(N)c(Cl)c2F)[Si](C)(C)C)O1 + hydrogen chloride, Cl = C#CC1NCC(C(Oc2ccc(N)cc2F)[Si](C)(C)C)O1 + chlorine, ClCl           reverse of the chlorination of the aromatic ring                    115.0
C#CC1NC=C(N)S1 + water, O = C#CC1NCC(N)(O)S1                                                                                             reverse of the loss of water                                        -68.9
acetylene, C#C + CC1NCC(N)(O)S1 = C#CC1NCC(N)(O)S1 + methane, C                                                                          reverse of the exchange of groups with methane                      -8.5
C#CC1(Cl)NCC(N)(O)S1 + hydrogen chloride, Cl = C#CC1NCC(N)(O)S1 + chlorine, ClCl                                                         reverse of the chlorination of a saturated carbon                   113.6
C#CC1NC(Cl)C(N)(O)S1 + hydrogen chloride, Cl = C#CC1NCC(N)(O)S1 + chlorine, ClCl                                                         reverse of the chlorination of a saturated carbon                   126.6
C=CC1NCC(N)(O)S1 = C#CC1NCC(N)(O)S1 + hydrogen, [H][H]                                                                                   reverse of the hydrogenation of the C#C bond to C=C                 180.9
C#CC1NCC(N)(O)S1=O + water, O = C#CC1NCC(N)(O)S1 + hydrogen peroxide, OO                                                                 reverse of the oxidation of the sulfur atom with hydrogen peroxide  227.2
C#CC1NCC1C(O)Cl + hydrogen chloride, Cl = C#CC1NCC1CO + chlorine, ClCl                                                                   reverse of the chlorination of a saturated carbon                   140.6
C#CC1NCC1C + methanol, CO = C#CC1NCC1CO + methane, C                                                                                     reverse of the exchange of groups with methane                      -26.4
C#CC1NCC1C=O + hydrogen, [H][H] = C#CC1NCC1CO                                                                                            reverse of the loss of hydrogen from the alcohol                    -83.1
acetylene, C#C + CC1NCC1CO = C#CC1NCC1CO + methane, C                                                                                    reverse of the exchange of groups with methane                      -26.4
C#CC1NCC1=C + water, O = C#CC1NCC1CO                                                                                                     reverse of the loss of water                                        -49.7
C=CC1NCC1CO = C#CC1NCC1CO + hydrogen, [H][H]                                                                                             reverse of the hydrogenation of the C#C bond to C=C                 175.7
C#CC1(Cl)NCC1CO + hydrogen chloride, Cl = C#CC1NCC1CO + chlorine, ClCl                                                                   reverse of the chlorination of a saturated carbon                   131.5
C=CC1NCCC1C=O = C#CC1NCCC1C=O + hydrogen, [H][H]                                                                                         reverse of the hydrogenation of the C#C bond to C=C                 177.5
acetylene, C#C + CC1NCCC1C=O = C#CC1NCCC1C=O + methane, C                                                                                reverse of the exchange of groups with methane                      -19.3
C#CC1NCCC1(Cl)C=O + hydrogen chloride, Cl = C#CC1NCCC1C=O + chlorine, ClCl                                                               reverse of the chlorination of a saturated carbon                   125.0
C#CC1NCCC1C=NO + water, O = C#CC1NCCC1C=O + hydroxylamine, NO                                                                            reverse of the oxime formation                                      55.7
C#CC1NCCC1C(O)O = C#CC1NCCC1C=O + water, O                                                                                               reverse of the hydration of the carbonyl group                      48.3
C#CC1NCC(Cl)C1C=O + hydrogen chloride, Cl = C#CC1NCCC1C=O + chlorine, ClCl                                                               reverse of the chlorination of a saturated carbon                   122.4
C#CC1NCCC1C(O)C#N = C#CC1NCCC1C=O + hydrogen cyanide, C#N                                                                                reverse of the addition of hydrogen cyanide to the carbonyl group   73.4
C#CC1NCCC1CO = C#CC1NCCC1C=O + hydrogen, [H][H]                                                                                          reverse of the hydrogenation of the C=O bond                        79.4
C#CC1NCC(Cl)C1F + hydrogen chloride, Cl = C#CC1NCCC1F + chlorine, ClCl                                                                   reverse of the chlorination of a saturated carbon                   116.6
C=CC1NCCC1F = C#CC1NCCC1F + hydrogen, [H][H]                                                                                             reverse of the hydrogenation of the C#C bond to C=C                 176.3
C#CC1(Cl)NCCC1F + hydrogen chloride, Cl = C#CC1NCCC1F + chlorine, ClCl                                                                   reverse of the chlorination of a saturated carbon                   126.4
acetylene, C#C + CC1NCCC1F = C#CC1NCCC1F + methane, C                                                                                    reverse of the exchange of groups with methane                      -19.9
acetylene, C#C + CC1OCCS1 = C#CC1OCCS1 + methane, C                                                                                      reverse of the exchange of groups with methane                      -4.0
C#CC1OCCS1=O + water, O = C#CC1OCCS1 + hydrogen peroxide, OO                                                                             reverse of the oxidation of the sulfur atom with hydrogen peroxide  212.4
C=CC1OCCS1 = C#CC1OCCS1 + hydrogen, [H][H]                                                                                               reverse of the hydrogenation of the C#C bond to C=C                 187.3
C#CC1OCC(Cl)S1 + hydrogen chloride, Cl = C#CC1OCCS1 + chlorine, ClCl                                                                     reverse of the chlorination of a saturated carbon                   117.1
C#CC1(Cl)OCCS1 + hydrogen chloride, Cl = C#CC1OCCS1 + chlorine, ClCl                                                                     reverse of the chlorination of a saturated carbon                   120.1
C#CC1SC(C)CCS1=O + water, O = C#CC1SCCC(C)S1 + hydrogen peroxide, OO                                                                     reverse of the oxidation of the sulfur atom with hydrogen peroxide  224.0
C#CC1SCCC(C)S1=O + water, O = C#CC1SCCC(C)S1 + hydrogen peroxide, OO                                                                     reverse of the oxidation of the sulfur atom with hydrogen peroxide  225.7
C#CC1SCC(Cl)C(C)S1 + hydrogen chloride, Cl = C#CC1SCCC(C)S1 + chlorine, ClCl                                                             reverse of the chlorination of a saturated carbon                   127.9
C=CC1SCCC(C)S1 = C#CC1SCCC(C)S1 + hydrogen, [H][H]                                                                                       reverse of the hydrogenation of the C#C bond to C=C                 181.7
C#CC1(Cl)SCCC(C)S1 + hydrogen chloride, Cl = C#CC1SCCC(C)S1 + chlorine, ClCl                                                             reverse of the chlorination of a saturated carbon                   104.3
acetylene, C#C + CC1CCSC(C)S1 = C#CC1SCCC(C)S1 + methane, C                                                                              reverse of the exchange of groups with methane                      -9.2
C=CC1SCCCC1N = C#CC1SCCCC1N + hydrogen, [H][H]                                                                                           reverse of the hydrogenation of the C#C bond to C=C                 171.0
C#CC1SCCCC1(N)Cl + hydrogen chloride, Cl = C#CC1SCCCC1N + chlorine, ClCl                                                                 reverse of the chlorination of a saturated carbon                   138.6
C#CC1SC(Cl)CCC1N + hydrogen chloride, Cl = C#CC1SCCCC1N + chlorine, ClCl                                                                 reverse of the chlorination of a saturated carbon                   114.8
acetylene, C#C + CC1SCCCC1N = C#CC1SCCCC1N + methane, C                                                                                  reverse of the exchange of groups with methane                      -26.1
C#CC1C(N)CCCS1=O + water, O = C#CC1SCCCC1N + hydrogen peroxide, OO                                                                       reverse of the oxidation of the sulfur atom with hydrogen peroxide  212.3